Geometry (computed, gas phase, Å, at the energy minimum):

19
C7H7NO4
C -0.642 1.458 -2.618
H -2.224 -1.061 -2.318
H 2.088 -1.647 3.206
C -1.207 -1.397 -0.358
H 0.816 -0.745 4.016
H -1.609 -2.317 0.025
H 0.673 1.196 -0.266
O 0.095 2.413 -2.515
C 1.675 -0.652 3.355
O -1.452 1.269 -3.679
H -1.297 2.023 -4.262
N 0.016 0.469 -0.497
O 1.638 0.930 1.542
C 1.239 -0.087 2.041
C -1.520 -0.743 -1.569
C -0.755 0.403 -1.632
H 2.418 0.003 3.794
O 0.308 -0.900 1.474
C -0.259 -0.613 0.264
SMILES: CC(=O)Oc1ccc(C(=O)O)[nH]1